## Geometry (computed, gas phase, Å, at the energy minimum)

### O=C(NCO)c1cccc(Br)c1, C8H8BrNO2

20
O=C(NCO)c1cccc(Br)c1 C8H8BrNO2
O 1.9389 -0.9934 -0.3078
C 0.9053 -0.6312 0.2356
N 0.6686 -0.8899 1.5515
C 1.7277 -1.5176 2.3115
O 2.8724 -0.7177 2.4318
C -0.1576 0.1046 -0.5136
C 0.2071 0.7365 -1.7003
C -0.7428 1.4283 -2.4379
C -2.0646 1.4884 -2.0070
C -2.4165 0.8449 -0.8285
Br -4.2113 0.8936 -0.2431
C -1.4797 0.1532 -0.0739
H 0.0089 -0.3094 2.0383
H 1.3598 -1.7050 3.3151
H 1.9634 -2.4611 1.8221
H 3.2516 -0.6661 1.5482
H 1.2342 0.6682 -2.0267
H -0.4599 1.9221 -3.3561
H -2.8119 2.0175 -2.5792
H -1.7934 -0.3660 0.8201

Rotational constants (GHz): 1.386, 0.294, 0.248

### CO/C(Cc1ccco1)=N/Cc1ccc(N)cc1, C14H16N2O2

34
CO/C(Cc1ccco1)=N/Cc1ccc(N)cc1 C14H16N2O2
C 0.2930 1.4771 -3.9025
O 0.2501 0.1552 -3.3716
C 0.9296 -0.0308 -2.2202
C 0.7575 -1.4477 -1.7444
C -0.4723 -1.5959 -0.9152
C -1.5440 -0.8040 -0.6695
C -2.3726 -1.5247 0.2506
C -1.7397 -2.6972 0.4865
O -0.5741 -2.7619 -0.2177
N 1.5717 0.9224 -1.6883
C 2.2607 0.7002 -0.4183
C 1.3053 0.7132 0.7468
C 0.5059 1.8300 0.9889
C -0.4375 1.8290 2.0051
C -0.6042 0.7040 2.8168
N -1.6111 0.6730 3.7887
C 0.2033 -0.4087 2.5915
C 1.1424 -0.3982 1.5671
H -0.3071 1.4445 -4.8055
H -0.1180 2.1882 -3.1891
H 1.3173 1.7649 -4.1278
H 0.7050 -2.1027 -2.6148
H 1.6205 -1.7485 -1.1508
H -1.7109 0.1780 -1.0758
H -3.3016 -1.2033 0.6863
H -1.9688 -3.5534 1.0927
H 2.8215 -0.2393 -0.4152
H 2.9882 1.5047 -0.3144
H 0.6115 2.7040 0.3592
H -1.0577 2.7012 2.1695
H -1.4347 0.0227 4.5362
H -1.8549 1.5794 4.1523
H 0.0814 -1.2923 3.2048
H 1.7442 -1.2829 1.3980

Rotational constants (GHz): 0.610, 0.364, 0.284

### CCCOC(=O)[C@H](N)OC, C6H13NO3

23
CCCOC(=O)[C@H](N)OC C6H13NO3
C 2.2421 -2.3443 -0.0418
C 0.7510 -2.6103 0.1038
C 0.0371 -1.5368 0.8884
O 0.1358 -0.3095 0.1366
C -0.4116 0.7576 0.7260
O -0.9657 0.7401 1.7937
C -0.2712 2.0154 -0.1310
N 0.3145 3.0196 0.6877
O -1.5471 2.4181 -0.6003
C -2.1203 1.4879 -1.4984
H 2.7244 -3.1324 -0.6170
H 2.4199 -1.3975 -0.5477
H 2.7233 -2.2987 0.9354
H 0.5868 -3.5569 0.6218
H 0.2831 -2.7008 -0.8777
H 0.4900 -1.3782 1.8669
H -1.0172 -1.7662 1.0356
H 0.3746 1.7986 -0.9862
H 0.3405 3.8993 0.1918
H -0.2448 3.1352 1.5234
H -3.0298 1.9385 -1.8826
H -2.3729 0.5486 -0.9989
H -1.4425 1.2726 -2.3295

Rotational constants (GHz): 2.215, 0.681, 0.641

### NC(=O)[C@H]1CN[C@](Cl)(S(N)(=O)=O)C1, C5H10ClN3O3S

23
NC(=O)[C@H]1CN[C@](Cl)(S(N)(=O)=O)C1 C5H10ClN3O3S
N -2.7939 0.7141 -0.3630
C -2.1801 0.2115 -1.4620
O -2.7887 -0.2475 -2.4108
C -0.6578 0.2264 -1.4391
C -0.0468 1.4897 -0.8342
N -0.0743 1.1872 0.6011
C 0.2611 -0.1858 0.7864
Cl -0.5939 -0.8699 2.2126
S 2.0411 -0.3154 1.1510
N 2.2729 -1.9062 1.4240
O 2.2695 0.4447 2.3371
O 2.7238 -0.0004 -0.0660
C -0.1072 -0.8921 -0.5284
H -3.7939 0.6504 -0.3122
H -2.2568 1.0116 0.4345
H -0.3457 0.0797 -2.4687
H -0.6351 2.3831 -1.0337
H 0.9683 1.6306 -1.2097
H 0.4362 1.8167 1.2063
H 2.2962 -2.1484 2.4031
H 3.0491 -2.2638 0.8878
H -0.8279 -1.6837 -0.3476
H 0.7841 -1.3327 -0.9686

Rotational constants (GHz): 1.212, 0.449, 0.402

### NC(=O)[C@H]1CN[C@@](Cl)(S(N)(=O)=O)C1, C5H10ClN3O3S

23
NC(=O)[C@H]1CN[C@@](Cl)(S(N)(=O)=O)C1 C5H10ClN3O3S
N -1.5871 -1.8964 0.0496
C -0.5416 -2.2844 0.8157
O -0.4669 -3.3917 1.3190
C 0.5884 -1.2815 1.0094
C 1.5298 -1.3122 -0.2036
N 0.9677 -0.2602 -1.0451
C 0.6275 0.8240 -0.2213
Cl 2.0163 1.9917 0.0708
S -0.6510 1.7647 -1.0889
N -0.9155 3.0276 -0.0947
O -1.8438 0.9723 -1.0474
O -0.0892 2.1850 -2.3284
C 0.1660 0.2000 1.1036
H -2.2839 -2.5907 -0.1511
H -1.6085 -1.0253 -0.4553
H 1.1078 -1.6064 1.9059
H 1.5155 -2.2662 -0.7248
H 2.5553 -1.0864 0.1033
H 1.4803 -0.0117 -1.8785
H -0.4045 3.8592 -0.3502
H -1.9021 3.1745 0.0574
H -0.9100 0.3090 1.2216
H 0.6496 0.7049 1.9328

Rotational constants (GHz): 1.073, 0.493, 0.402

### CC(C)c1cccc(NC(=O)CC2CC2)c1, C14H19NO

35
CC(C)c1cccc(NC(=O)CC2CC2)c1 C14H19NO
C -2.9337 3.1529 0.2966
C -2.8938 1.6257 0.3032
C -4.2700 1.0490 -0.0218
C -1.8356 1.1067 -0.6424
C -1.9370 1.3028 -2.0221
C -0.9470 0.8248 -2.8675
C 0.1656 0.1460 -2.3774
C 0.2734 -0.0507 -1.0028
N 1.3499 -0.7181 -0.3949
C 2.4363 -1.3005 -0.9819
O 2.6457 -1.3163 -2.1801
C 3.3861 -1.9853 -0.0101
C 3.3724 -1.4918 1.4112
C 3.8169 -2.4169 2.5033
C 2.3639 -2.0490 2.3884
C -0.7273 0.4302 -0.1520
H -1.9590 3.5727 0.5415
H -3.2206 3.5240 -0.6878
H -3.6610 3.5223 1.0198
H -2.6172 1.2977 1.3085
H -4.6033 1.3794 -1.0059
H -4.2504 -0.0399 -0.0222
H -5.0064 1.3826 0.7095
H -2.7884 1.8267 -2.4354
H -1.0342 0.9775 -3.9342
H 0.9319 -0.2252 -3.0352
H 1.3130 -0.7871 0.6081
H 4.3788 -1.8935 -0.4486
H 3.1352 -3.0497 -0.0284
H 3.6325 -0.4494 1.5422
H 4.3783 -2.0020 3.3255
H 4.1011 -3.4177 2.2143
H 1.9513 -1.3896 3.1373
H 1.6868 -2.8089 2.0243
H -0.6344 0.2706 0.9172

Rotational constants (GHz): 0.928, 0.248, 0.206